Conformers (computed, isolated molecules, atoms numbered as in the SMILES, hydrogens last, ±0.004 eV):

**CC(C)CSCCCl**

conformer: shape | relative energy (eV)
1: C1-C2-C4-S5 58°; C2-C4-S5-C6 58°; C4-S5-C6-C7 66°; S5-C6-C7-Cl8 178° | 0.000
2: C1-C2-C4-S5 62°; C2-C4-S5-C6 66°; C4-S5-C6-C7 -100°; S5-C6-C7-Cl8 -180° | 0.009
3: C1-C2-C4-S5 65°; C2-C4-S5-C6 175°; C4-S5-C6-C7 78°; S5-C6-C7-Cl8 -179° | 0.013
4: C1-C2-C4-S5 62°; C2-C4-S5-C6 99°; C4-S5-C6-C7 79°; S5-C6-C7-Cl8 -179° | 0.025
5: C1-C2-C4-S5 61°; C2-C4-S5-C6 68°; C4-S5-C6-C7 170°; S5-C6-C7-Cl8 179° | 0.039

**C#CCC[C@H](Cl)c1ccco1**

1: C2-C3-C4-C5 61°; C3-C4-C5-Cl6 -177°; C4-C5-C7-C8 -128° | 0.000
2: C2-C3-C4-C5 -59°; C3-C4-C5-Cl6 -63°; C4-C5-C7-C8 -131° | 0.005
3: C2-C3-C4-C5 178°; C3-C4-C5-Cl6 -177°; C4-C5-C7-C8 -132° | 0.044
4: C2-C3-C4-C5 -178°; C3-C4-C5-Cl6 -62°; C4-C5-C7-C8 -133° | 0.050